Distorted molecules: calculated forces (meV/Å, ±9) and positions (Å); atoms in the order of the SMILES, hydrogens last

**CSc1cccc(/C=C\c2ccco2)c1**

Energy above the relaxed shape: 3998 meV

{"atoms": ["C", "S", "C", "C", "C", "C", "C", "C", "C", "C", "C", "C", "C", "O", "C", "H", "H", "H", "H", "H", "H", "H", "H", "H", "H", "H", "H"],
 "forces": [[-196.0, -779.0, 1318.0], [-356.0, 465.0, -765.0], [288.0, 650.0, 258.0], [3380.0, -11432.0, 4309.0], [-3817.0, 10456.0, -6323.0], [433.0, -926.0, 3355.0], [-2253.0, 2976.0, -3100.0], [-2541.0, -1619.0, -6720.0], [1045.0, 2240.0, 6411.0], [-4563.0, 2110.0, -956.0], [-1723.0, 3571.0, 2093.0], [6973.0, -6074.0, -1830.0], [-5168.0, -414.0, -2881.0], [4007.0, -991.0, 1253.0], [3284.0, 2154.0, 3318.0], [709.0, 302.0, -1520.0], [-770.0, 453.0, -68.0], [448.0, -156.0, 550.0], [423.0, 591.0, 715.0], [-207.0, -1063.0, -24.0], [-197.0, -344.0, -277.0], [2427.0, -1361.0, 1285.0], [-244.0, -171.0, -881.0], [93.0, 184.0, 330.0], [-1444.0, 1377.0, 205.0], [836.0, 549.0, 636.0], [-869.0, -2748.0, -690.0]],
 "positions": [[0.596, -2.143, 2.259], [1.215, -0.711, 3.148], [0.522, 0.561, 2.12], [0.894, 1.978, 2.467], [0.298, 2.905, 1.95], [-0.426, 2.763, 0.695], [-0.754, 1.445, 0.431], [-1.686, 1.302, -0.667], [-1.573, 0.426, -1.891], [-0.517, -0.583, -2.082], [0.774, -0.74, -1.726], [1.193, -1.639, -2.585], [0.253, -2.195, -3.296], [-0.981, -1.438, -3.079], [-0.389, 0.316, 1.081], [0.932, -2.184, 1.268], [1.071, -3.018, 2.751], [-0.504, -2.18, 2.205], [1.59, 1.99, 3.267], [0.521, 3.969, 2.229], [-0.795, 3.65, 0.204], [-2.64, 2.005, -0.89], [-2.472, 0.411, -2.452], [1.338, -0.118, -1.072], [2.204, -2.193, -2.619], [0.056, -2.994, -4.026], [-0.604, -0.574, 0.655]]}

**N#CCC=C=CC=O**

Energy above the relaxed shape: 459 meV

{"atoms": ["N", "C", "C", "C", "C", "C", "C", "O", "H", "H", "H", "H", "H"],
 "forces": [[1370.0, 959.0, -2487.0], [-1796.0, -1405.0, 3401.0], [-1922.0, 521.0, -1963.0], [4629.0, 1079.0, -368.0], [-5320.0, -224.0, 1079.0], [1248.0, 367.0, -1190.0], [-2272.0, -108.0, 2802.0], [2496.0, -209.0, -623.0], [495.0, -239.0, -18.0], [894.0, -381.0, 888.0], [-189.0, -373.0, -85.0], [113.0, -67.0, -234.0], [255.0, 81.0, -1201.0]],
 "positions": [[-3.064, -1.217, 1.713], [-2.494, -0.863, 0.737], [-1.745, -0.461, -0.419], [-0.857, 0.669, -0.127], [0.495, 0.638, -0.392], [1.756, 0.483, -0.574], [2.65, -0.009, 0.454], [3.825, -0.049, 0.37], [-1.268, -1.317, -0.862], [-2.519, -0.13, -1.196], [-1.226, 1.597, 0.309], [2.222, 0.818, -1.488], [2.151, -0.263, 1.463]]}

**CS(=O)(=O)/C=C/C=C\C=C\C(F)(F)F**

Energy above the relaxed shape: 2666 meV

{"atoms": ["C", "S", "O", "O", "C", "C", "C", "C", "C", "C", "C", "F", "F", "F", "H", "H", "H", "H", "H", "H", "H", "H", "H"],
 "forces": [[6.0, 1.0, -20.0], [4.0, 88.0, 35.0], [-31.0, -35.0, 16.0], [19.0, -15.0, -31.0], [21.0, -83.0, -25.0], [29.0, 122.0, 16.0], [163.0, 532.0, 79.0], [-2538.0, -5191.0, -222.0], [-5219.0, 11264.0, 6633.0], [7137.0, -2494.0, -4883.0], [-158.0, 512.0, 248.0], [-211.0, -76.0, -37.0], [-112.0, -128.0, 167.0], [13.0, -128.0, -55.0], [-10.0, -12.0, 0.0], [-2.0, -1.0, 3.0], [3.0, -1.0, 8.0], [-22.0, -4.0, 7.0], [39.0, -37.0, -32.0], [97.0, 8.0, -54.0], [-834.0, -989.0, 157.0], [525.0, -3184.0, -1342.0], [1083.0, -150.0, -668.0]],
 "positions": [[-3.754, 1.693, 1.212], [-2.326, 1.132, 2.087], [-1.282, 2.093, 1.886], [-2.741, 0.77, 3.41], [-1.882, -0.342, 1.249], [-0.731, -0.403, 0.566], [-0.269, -1.608, -0.087], [0.882, -1.723, -0.784], [1.906, -0.961, -1.122], [2.97, -0.866, -1.7], [3.982, 0.203, -1.931], [5.175, -0.146, -1.431], [4.161, 0.419, -3.242], [3.641, 1.367, -1.376], [-4.528, 0.933, 1.268], [-4.076, 2.597, 1.724], [-3.48, 1.912, 0.184], [-2.551, -1.182, 1.383], [-0.132, 0.498, 0.522], [-0.904, -2.481, -0.001], [1.116, -2.684, -1.227], [1.669, 0.31, -0.573], [3.211, -1.822, -2.146]]}